Geometry (computed, gas phase, Å, at the energy minimum)

C[C@@](C/C=C\c1ccccc1)(NN)n1ncnn1, C12H16N6:

Rotational constants (GHz): 0.741, 0.345, 0.312

34
C12H16N6
C -0.201 2.480 1.990
C -0.597 1.761 0.719
C -1.500 0.540 0.961
C -0.930 -0.424 1.955
C -0.274 -1.558 1.681
C -0.013 -2.132 0.346
C -1.027 -2.334 -0.594
C -0.738 -2.863 -1.846
C 0.568 -3.208 -2.175
C 1.582 -3.034 -1.239
C 1.292 -2.507 0.014
N -1.311 2.638 -0.174
N -0.486 3.706 -0.633
N 0.639 1.271 0.040
N 0.635 0.966 -1.252
C 1.877 0.532 -1.420
N 2.601 0.571 -0.287
N 1.791 1.044 0.636
H -1.112 2.743 2.524
H 0.342 3.387 1.740
H 0.425 1.851 2.615
H -1.665 0.063 -0.004
H -2.455 0.930 1.315
H -1.005 -0.133 2.996
H 0.159 -2.098 2.516
H -2.049 -2.096 -0.333
H -1.535 -3.016 -2.560
H 0.792 -3.621 -3.148
H 2.599 -3.308 -1.482
H 2.085 -2.358 0.734
H -1.648 2.089 -0.957
H -1.087 4.493 -0.827
H -0.011 3.440 -1.489
H 2.257 0.186 -2.363

CS[C@@]1(O[C@H](F)C(F)F)C[C@@H](Cl)N(C)C1, C8H13ClF3NOS:

Rotational constants (GHz): 0.830, 0.289, 0.239

28
C8H13ClF3NOS
C 1.834 2.336 -0.915
S 1.239 1.680 0.653
C 0.368 0.205 0.077
O -0.673 0.526 -0.869
C -1.686 1.345 -0.452
F -2.717 0.607 0.096
C -2.250 2.025 -1.685
F -3.307 2.784 -1.332
F -1.307 2.849 -2.201
C 1.250 -0.829 -0.652
C 1.147 -2.081 0.204
Cl 2.631 -2.142 1.351
N -0.069 -1.941 0.888
C -0.399 -2.925 1.896
C -0.163 -0.552 1.303
H 1.008 2.522 -1.595
H 2.556 1.662 -1.370
H 2.327 3.276 -0.681
H -1.361 2.077 0.290
H -2.555 1.309 -2.446
H 0.814 -1.021 -1.630
H 2.278 -0.503 -0.770
H 1.224 -3.024 -0.325
H -0.312 -3.922 1.469
H 0.264 -2.856 2.764
H -1.428 -2.772 2.216
H 0.478 -0.348 2.170
H -1.189 -0.290 1.545

C[C@@H](Cl)O[N+](=O)[O-], C2H4ClNO3:

Rotational constants (GHz): 3.720, 1.529, 1.260

11
C2H4ClNO3
C -0.298 -1.546 -0.385
C -0.053 -0.265 0.367
Cl 1.239 -0.481 1.581
O 0.345 0.684 -0.601
N 0.271 2.042 -0.150
O 0.744 2.799 -0.941
O -0.249 2.244 0.913
H 0.605 -1.854 -0.905
H -1.098 -1.394 -1.107
H -0.587 -2.322 0.318
H -0.920 0.093 0.909

N#Cc1ccc(C[C@@](N)(O)C(F)F)cc1, C10H10F2N2O:

Rotational constants (GHz): 1.892, 0.253, 0.244

25
C10H10F2N2O
N -5.364 -1.967 -0.384
C -4.241 -1.686 -0.400
C -2.850 -1.335 -0.418
C -1.994 -1.827 0.569
C -0.651 -1.484 0.548
C -0.142 -0.653 -0.452
C 1.309 -0.262 -0.462
C 1.608 0.900 0.485
N 0.789 2.031 0.180
O 1.458 0.379 1.804
C 3.073 1.304 0.348
F 3.368 1.724 -0.899
F 3.318 2.347 1.195
C -1.008 -0.168 -1.433
C -2.355 -0.503 -1.422
H -2.385 -2.472 1.343
H 0.012 -1.855 1.316
H 1.607 0.038 -1.465
H 1.925 -1.108 -0.155
H 1.042 2.838 0.733
H -0.188 1.817 0.326
H 1.574 1.105 2.423
H 3.741 0.488 0.617
H -0.622 0.477 -2.210
H -3.023 -0.129 -2.185

C#C[C@@H](Cl)[C@@H](C)c1cnncc1OC, C10H11ClN2O:

Rotational constants (GHz): 0.887, 0.453, 0.362

25
C10H11ClN2O
C -0.021 3.346 -1.040
C -0.355 2.555 -0.196
C -0.744 1.559 0.791
Cl -1.983 2.246 1.901
C -1.269 0.259 0.153
C -2.471 0.496 -0.748
C -0.113 -0.418 -0.542
C 0.070 -0.421 -1.921
N 1.088 -1.001 -2.561
N 2.012 -1.632 -1.850
C 1.913 -1.676 -0.522
C 0.869 -1.078 0.187
O 0.744 -1.096 1.531
C 1.746 -1.788 2.268
H 0.279 4.052 -1.775
H 0.102 1.323 1.432
H -1.566 -0.377 0.988
H -2.244 1.208 -1.540
H -2.791 -0.440 -1.203
H -3.297 0.896 -0.164
H -0.643 0.068 -2.569
H 2.708 -2.212 -0.028
H 2.724 -1.330 2.116
H 1.459 -1.701 3.309
H 1.782 -2.839 1.982